Calculated reaction enthalpies from bond strengths (gas phase, 298.15 K, bond dissociation enthalpies in kJ/mol, ±2 kJ/mol):

O=C1C=CC=CC1C1CC1 + OO → OC1CC1 + O=C1C=CC=CC1O
Broken: C-C in O=C1C=CC=CC1C1CC1 280, O-O in OO 210
Formed: C-O in OC1CC1 430, C-O in O=C1C=CC=CC1O 269
ΔH = 490 - 699 = -209 kJ/mol